# Calculated bond strengths of COCC=NCc1ccccc1 (gas phase, 298.15 K, machine-learned potential, ±0.02 eV)

bond: radicals formed | bond dissociation enthalpy (eV)
C-O: [CH3] (methyl radical) + [O]CC=NCc1ccccc1 | 3.633
C-O: C[O] (methoxy radical) + [CH2]C=NCc1ccccc1 | 3.172
C-C: [CH2]OC + [CH]=NCc1ccccc1 | 3.723
C-N: COCC=[N] + [CH2]c1ccccc1 (benzyl radical) | 2.702
C-C: [CH2]N=CCOC + [c]1ccccc1 (phenyl radical) | 3.922
C-H: [CH2]OCC=NCc1ccccc1 + [H] (hydrogen atom) | 4.180
C-H: CO[CH]C=NCc1ccccc1 + [H] (hydrogen atom) | 3.574
C-H: COC[C]=NCc1ccccc1 + [H] (hydrogen atom) | 4.209
C-H: COCC=N[CH]c1ccccc1 + [H] (hydrogen atom) | 3.350
C-H: COCC=NCc1[c]cccc1 + [H] (hydrogen atom) | 4.886
C-H: COCC=NCc1c[c]ccc1 + [H] (hydrogen atom) | 4.884
C-H: COCC=NCc1cc[c]cc1 + [H] (hydrogen atom) | 4.893